Calculated proton affinities (isolated molecules, 298.15 K, ±2 kJ/mol)

CSCNCCO:

ion formed: atom; proton affinity (kJ/mol)
- CSC[NH2+]CCO: N; 944.3

Nc1ccc(C(=O)O)[nH]1:

- Nc1ccc(C(O)=[OH+])[nH]1: O; 894.8
- [NH3+]c1ccc(C(=O)O)[nH]1: N; 840.5

NC(=O)C1CCN(C(=O)O)C(=O)C1:

- NC(=O)C1CCN(C(=O)O)C(=[OH+])C1: O; 893.7
- NC(=O)C1CCN(C(O)=[OH+])C(=O)C1: O; 889.9
- NC(=[OH+])C1CCN(C(=O)O)C(=O)C1: O; 849.2